# Conformers (computed, isolated molecules, atoms numbered as in the SMILES, hydrogens last, machine-learned potential, ±0.4 kJ/mol)

## C=CO[C@@H](/C=C/c1ccc(OC)cc1)COC

conformer: shape, ΔE (kJ/mol)
1: C1-C2-O3-C4 -8°; C2-O3-C4-C5 82°; O3-C4-C5-C6 10°; C5-C6-C7-C8 -8°; C9-C10-O11-C12 180°, 0.0
2: C1-C2-O3-C4 -2°; C2-O3-C4-C5 79°; O3-C4-C5-C6 -135°; C5-C6-C7-C8 -1°; C9-C10-O11-C12 180°, 1.0
3: C1-C2-O3-C4 -172°; C2-O3-C4-C5 79°; O3-C4-C5-C6 8°; C5-C6-C7-C8 170°; C9-C10-O11-C12 0°, 3.6
4: C1-C2-O3-C4 -10°; C2-O3-C4-C5 84°; O3-C4-C5-C6 0°; C5-C6-C7-C8 -2°; C9-C10-O11-C12 -179°, 4.5
5: C1-C2-O3-C4 -3°; C2-O3-C4-C5 78°; O3-C4-C5-C6 -137°; C5-C6-C7-C8 13°; C9-C10-O11-C12 0°, 4.7

## C=CO[C@@H](/C=C\c1ccc(OC)cc1)COC

1: C1-C2-O3-C4 -2°; C2-O3-C4-C5 79°; O3-C4-C5-C6 -137°; C5-C6-C7-C8 -36°; C9-C10-O11-C12 1°, 0.0
2: C1-C2-O3-C4 -174°; C2-O3-C4-C5 71°; O3-C4-C5-C6 -126°; C5-C6-C7-C8 -42°; C9-C10-O11-C12 0°, 2.8
3: C1-C2-O3-C4 -1°; C2-O3-C4-C5 78°; O3-C4-C5-C6 -129°; C5-C6-C7-C8 138°; C9-C10-O11-C12 -180°, 4.9
4: C1-C2-O3-C4 0°; C2-O3-C4-C5 78°; O3-C4-C5-C6 -128°; C5-C6-C7-C8 137°; C9-C10-O11-C12 0°, 5.2
5: C1-C2-O3-C4 -3°; C2-O3-C4-C5 73°; O3-C4-C5-C6 -166°; C5-C6-C7-C8 56°; C9-C10-O11-C12 180°, 13.0

## C=CO[C@@H](/C=C/c1ccc([N+](=O)[O-])cc1)CN

1: C1-C2-O3-C4 -7°; C2-O3-C4-C5 81°; O3-C4-C5-C6 8°; C5-C6-C7-C8 8°; C9-C10-N11-O12 180°, 0.0
2: C1-C2-O3-C4 -168°; C2-O3-C4-C5 80°; O3-C4-C5-C6 7°; C5-C6-C7-C8 -165°; C9-C10-N11-O12 1°, 2.4
3: C1-C2-O3-C4 0°; C2-O3-C4-C5 159°; O3-C4-C5-C6 -136°; C5-C6-C7-C8 -12°; C9-C10-N11-O12 0°, 4.8
4: C1-C2-O3-C4 -7°; C2-O3-C4-C5 80°; O3-C4-C5-C6 10°; C5-C6-C7-C8 167°; C9-C10-N11-O12 -180°, 7.4
5: C1-C2-O3-C4 -170°; C2-O3-C4-C5 79°; O3-C4-C5-C6 0°; C5-C6-C7-C8 164°; C9-C10-N11-O12 179°, 7.5

## C=CO[C@@H](/C=C\c1ccc([N+](=O)[O-])cc1)CN

1: C1-C2-O3-C4 0°; C2-O3-C4-C5 157°; O3-C4-C5-C6 -128°; C5-C6-C7-C8 -40°; C9-C10-N11-O12 0°, 0.0
2: C1-C2-O3-C4 -169°; C2-O3-C4-C5 73°; O3-C4-C5-C6 -133°; C5-C6-C7-C8 143°; C9-C10-N11-O12 -180°, 2.2
3: C1-C2-O3-C4 -3°; C2-O3-C4-C5 75°; O3-C4-C5-C6 12°; C5-C6-C7-C8 -132°; C9-C10-N11-O12 -180°, 5.7
4: C1-C2-O3-C4 10°; C2-O3-C4-C5 140°; O3-C4-C5-C6 -106°; C5-C6-C7-C8 41°; C9-C10-N11-O12 178°, 6.7
5: C1-C2-O3-C4 -5°; C2-O3-C4-C5 78°; O3-C4-C5-C6 5°; C5-C6-C7-C8 52°; C9-C10-N11-O12 179°, 7.7

## C=CO[C@@H](/C=C/c1ccc([N+](=O)[O-])cc1)CO

1: C1-C2-O3-C4 -7°; C2-O3-C4-C5 80°; O3-C4-C5-C6 8°; C5-C6-C7-C8 164°; C9-C10-N11-O12 -180°, 0.0
2: C1-C2-O3-C4 -171°; C2-O3-C4-C5 78°; O3-C4-C5-C6 9°; C5-C6-C7-C8 9°; C9-C10-N11-O12 0°, 2.9
3: C1-C2-O3-C4 1°; C2-O3-C4-C5 76°; O3-C4-C5-C6 -130°; C5-C6-C7-C8 12°; C9-C10-N11-O12 -1°, 3.1
4: C1-C2-O3-C4 -166°; C2-O3-C4-C5 72°; O3-C4-C5-C6 -127°; C5-C6-C7-C8 -15°; C9-C10-N11-O12 -180°, 4.6
5: C1-C2-O3-C4 -7°; C2-O3-C4-C5 82°; O3-C4-C5-C6 4°; C5-C6-C7-C8 -165°; C9-C10-N11-O12 2°, 8.4

## C=CO[C@@H](/C=C\c1ccc([N+](=O)[O-])cc1)CO

1: C1-C2-O3-C4 0°; C2-O3-C4-C5 78°; O3-C4-C5-C6 -134°; C5-C6-C7-C8 -41°; C9-C10-N11-O12 0°, 0.0
2: C1-C2-O3-C4 -167°; C2-O3-C4-C5 74°; O3-C4-C5-C6 -132°; C5-C6-C7-C8 142°; C9-C10-N11-O12 -179°, 6.5
3: C1-C2-O3-C4 161°; C2-O3-C4-C5 164°; O3-C4-C5-C6 -96°; C5-C6-C7-C8 40°; C9-C10-N11-O12 -2°, 10.0
4: C1-C2-O3-C4 -1°; C2-O3-C4-C5 158°; O3-C4-C5-C6 -102°; C5-C6-C7-C8 39°; C9-C10-N11-O12 -2°, 11.8
5: C1-C2-O3-C4 -3°; C2-O3-C4-C5 77°; O3-C4-C5-C6 16°; C5-C6-C7-C8 73°; C9-C10-N11-O12 179°, 13.2